**Computed conformers of O=C([C@H](c1cnoc1)c1c[nH]nn1)[C@@]12CCCC[C@H]1CCCC2 (isolated molecules, atoms numbered as in the SMILES, hydrogens last, ±0.004 eV)**

| conformer | shape | relative energy (eV) |
| --- | --- | --- |
| 1 | O1-C2-C3-C4 62°; C2-C3-C4-C5 -51°; C2-C3-C9-C10 53°; O1-C2-C14-C15 -117° | 0.000 |
| 2 | O1-C2-C3-C4 62°; C2-C3-C4-C5 -47°; C2-C3-C9-C10 55°; O1-C2-C14-C15 -125° | 0.002 |
| 3 | O1-C2-C3-C4 18°; C2-C3-C4-C5 -64°; C2-C3-C9-C10 -124°; O1-C2-C14-C15 -154° | 0.186 |
| 4 | O1-C2-C3-C4 -144°; C2-C3-C4-C5 -92°; C2-C3-C9-C10 -76°; O1-C2-C14-C15 -134° | 0.199 |